Reaction energies (computed, isolated molecules, 298.15 K, machine-learned potential, ±0.6 kcal/mol)

reaction	type	ΔH (kcal/mol)
NCC1CCCCC1S + ClCl ⇌ NCC1(Cl)CCCCC1S + Cl	chlorination of a saturated carbon	-33.0
NCC1CCCCC1S + C ⇌ CC1CCCCC1S + CN	exchange of groups with methane	4.5
NCC1CCCCC1S + ClCl ⇌ NCC1CCCC(Cl)C1S + Cl	chlorination of a saturated carbon	-30.8
O=CC1CCCCC1F + ClCl ⇌ O=CC1C(F)CCCC1Cl + Cl	chlorination of a saturated carbon	-30.4
O=CC1CCCCC1F + OO ⇌ O=C(O)C1CCCCC1F + O	oxidation of the C(=O)-H group with hydrogen peroxide	-88.8
O=CC1CCCCC1F + C#N ⇌ N#CC(O)C1CCCCC1F	addition of hydrogen cyanide to the carbonyl group	-15.1
O=CC1CCCCC1F + O ⇌ OC(O)C1CCCCC1F	hydration of the carbonyl group	-9.4
OC1CCCCC1Cl ⇌ O=C1CCCCC1Cl + [H][H]	loss of hydrogen from the alcohol	19.5
OC1CCCCC1Cl ⇌ OC1=CCCCC1 + Cl	loss of hydrogen chloride	13.8
OC1CCCCC1Cl + ClCl ⇌ OC1CC(Cl)CCC1Cl + Cl	chlorination of a saturated carbon	-30.9
OC1CCCCC1Cl ⇌ ClC1=CCCCC1 + O	loss of water	12.3
OC1CCCCC1F + ClCl ⇌ OC1CCCCC1(F)Cl + Cl	chlorination of a saturated carbon	-32.4
OC1CCCCC1F ⇌ O=C1CCCCC1F + [H][H]	loss of hydrogen from the alcohol	20.0
OC1CCCCC1F ⇌ FC1=CCCCC1 + O	loss of water	11.4
OC1CCCCC1F ⇌ FC1C=CCCC1 + O	loss of water	12.6
OC1CCCCC1S + ClCl ⇌ OC1(Cl)CCCCC1S + Cl	chlorination of a saturated carbon	-35.8
OC1CCCCC1S ⇌ O=C1CCCCC1S + [H][H]	loss of hydrogen from the alcohol	18.2
OC1CCCCC1S ⇌ SC1C=CCCC1 + O	loss of water	12.9
OC1CCCCC1S + ClCl ⇌ OC1CCC(Cl)CC1S + Cl	chlorination of a saturated carbon	-31.2
OCC1CCCCC1F + C ⇌ CC1CCCCC1F + CO	exchange of groups with methane	5.9
OCC1CCCCC1F + ClCl ⇌ OCC1C(F)CCCC1Cl + Cl	chlorination of a saturated carbon	-30.9
OCC1CCCCC1F ⇌ C=C1CCCCC1F + O	loss of water	8.8
OCC1CCCCC1F + ClCl ⇌ OCC1(Cl)CCCCC1F + Cl	chlorination of a saturated carbon	-31.7
OCC1CCCCC1S ⇌ C=C1CCCCC1S + O	loss of water	7.6
OCC1CCCCC1S ⇌ O=CC1CCCCC1S + [H][H]	loss of hydrogen from the alcohol	17.8
OCC1CCCCC1S + C ⇌ CC1CCCCC1S + CO	exchange of groups with methane	5.7
OCC1CCCCC1S + ClCl ⇌ OCC1CCC(Cl)CC1S + Cl	chlorination of a saturated carbon	-31.9
SC1CCCCC1Br + N ⇌ NC1CCCCC1S + Br	exchange of bromine for amino	3.9
SC1CCCCC1Br ⇌ SC1=CCCCC1 + Br	loss of hydrogen bromide	16.7
SC1CCCCC1Br ⇌ SC1C=CCCC1 + Br	loss of hydrogen bromide	18.0
SC1CCCCC1Br + ClCl ⇌ SC1(Cl)CCCCC1Br + Cl	chlorination of a saturated carbon	-28.3